## Electron affinities of radicals, calculated (gas phase, 298.15 K, from a machine-learned potential, ±0.5 kcal/mol)

{"radical": "Cc1ncc([O])cn1", "anion": "Cc1ncc([O-])cn1", "electron_affinity_kcal_per_mol": 62.9}
{"radical": "[CH2]S(=O)(=O)c1cnc(C)nc1", "anion": "[CH2-]S(=O)(=O)c1cnc(C)nc1", "electron_affinity_kcal_per_mol": 62.6}